Computed bond strengths (isolated molecules, 298.15 K, from a machine-learned potential, ±2 kJ/mol)

CS(=O)(=O)c1cocc1-c1ccccc1:

bond: radicals formed, bond dissociation enthalpy (kJ/mol)
C-S: [CH3] (methyl radical) + O=[S](=O)c1cocc1-c1ccccc1, 312.0
C-S: C[S](=O)=O + [c]1cocc1-c1ccccc1, 372.5
C-H: [CH2]S(=O)(=O)c1cocc1-c1ccccc1 + [H] (hydrogen atom), 438.3
C-H: CS(=O)(=O)c1cocc1-c1c[c]ccc1 + [H] (hydrogen atom), 472.0
C-H: CS(=O)(=O)c1cocc1-c1[c]cccc1 + [H] (hydrogen atom), 472.3
C-H: CS(=O)(=O)c1cocc1-c1cc[c]cc1 + [H] (hydrogen atom), 472.8
C-H: CS(=O)(=O)c1co[c]c1-c1ccccc1 + [H] (hydrogen atom), 504.7
C-H: CS(=O)(=O)c1[c]occ1-c1ccccc1 + [H] (hydrogen atom), 510.5
C-C: CS(=O)(=O)c1[c]coc1 + [c]1ccccc1 (phenyl radical), 532.1

CC(=O)CC(=O)OC(C)C:

C-C: C[C]=O (acetyl radical) + [CH2]C(=O)OC(C)C, 327.1
C-C: [CH3] (methyl radical) + CC(C)OC(=O)C[C]=O, 355.7
C-C: [CH2]C(C)=O + CC(C)O[C]=O, 357.5
C-C: C[CH]OC(=O)CC(C)=O + [CH3] (methyl radical), 376.6
C-O: CC(=O)CC([O])=O + C[CH]C (isopropyl radical), 384.7
C-H: CC(=O)[CH]C(=O)OC(C)C + [H] (hydrogen atom), 396.1
C-H: [CH2]C(=O)CC(=O)OC(C)C + [H] (hydrogen atom), 402.0
C-H: C[C](C)OC(=O)CC(C)=O + [H] (hydrogen atom), 415.2
C-O: CC(=O)C[C]=O + CC(C)[O], 423.9
C-H: [CH2]C(C)OC(=O)CC(C)=O + [H] (hydrogen atom), 430.3

C=CCOCC=CC#N:

C-O: C=CC[O] + [CH2]C=CC#N, 288.1
C-O: [CH2]C=C (allyl radical) + N#CC=CC[O], 299.7
C-H: C=CCO[CH]C=CC#N + [H] (hydrogen atom), 322.1
C-H: C=C[CH]OCC=CC#N + [H] (hydrogen atom), 341.8
C-C: [CH]=C (vinyl radical) + [CH2]OCC=CC#N, 408.9
C-C: [CH2]OCC=C + [CH]=CC#N, 424.0
C-H: C=CCOCC=[C]C#N + [H] (hydrogen atom), 448.4
C-H: C=[C]COCC=CC#N + [H] (hydrogen atom), 457.3
C-H: [CH]=CCOCC=CC#N + [H] (hydrogen atom), 465.4
C-H: C=CCOC[C]=CC#N + [H] (hydrogen atom), 467.0
C-C: [CH]=CCOCC=C + [C]#N, 558.6

C=CC(CCl)OCC=CSC:

C-S: C=CC(CCl)OCC=C[S] + [CH3] (methyl radical), 283.4
C-O: C=CC([O])CCl + [CH2]C=CSC, 295.1
C-C: C=C[CH]OCC=CSC + [CH2]Cl, 298.5
C-O: C=C[CH]CCl + CSC=CC[O], 306.8
C-H: C=CC(CCl)O[CH]C=CSC + [H] (hydrogen atom), 334.2
C-H: C=C[C](CCl)OCC=CSC + [H] (hydrogen atom), 346.5
C-Cl: [CH2]C(C=C)OCC=CSC + [Cl] (chlorine atom), 356.8
C-S: [CH]=CCOC(C=C)CCl + C[S], 360.6
C-H: [CH2]SC=CCOC(C=C)CCl + [H] (hydrogen atom), 393.3
C-C: [CH]=C (vinyl radical) + CSC=CCO[CH]CCl, 393.7
C-H: C=CC([CH]Cl)OCC=CSC + [H] (hydrogen atom), 413.0
C-C: [CH2]OC(C=C)CCl + [CH]=CSC, 415.2
C-H: C=CC(CCl)OCC=[C]SC + [H] (hydrogen atom), 431.9
C-H: C=[C]C(CCl)OCC=CSC + [H] (hydrogen atom), 458.4
C-H: C=CC(CCl)OC[C]=CSC + [H] (hydrogen atom), 459.3
C-H: [CH]=CC(CCl)OCC=CSC + [H] (hydrogen atom), 465.5

O=C(O)c1ncc(Cl)cn1:

C-Cl: O=C(O)c1nc[c]cn1 + [Cl] (chlorine atom), 404.8
C-C: O=[C]O + Clc1cn[c]nc1, 413.5
C-H: O=C(O)c1n[c]c(Cl)cn1 + [H] (hydrogen atom), 454.2
C-O: O=[C]c1ncc(Cl)cn1 + [OH] (hydroxyl radical), 458.1
O-H: [O]C(=O)c1ncc(Cl)cn1 + [H] (hydrogen atom), 460.2

CS(=O)(=O)C1CCCC(C=[N+]=[N-])C1:

C-S: [CH3] (methyl radical) + [N-]=[N+]=CC1CCCC([S](=O)=O)C1, 299.7
C-S: C[S](=O)=O + [N-]=[N+]=CC1C[CH]CCC1, 303.0
C-H: CS(=O)(=O)C1CCC[C](C=[N+]=[N-])C1 + [H] (hydrogen atom), 303.4
C-C: CS(=O)(=O)C1C[CH]CCC1 + [CH]=[N+]=[N-], 358.6
C-H: CS(=O)(=O)C1CCCC([C]=[N+]=[N-])C1 + [H] (hydrogen atom), 401.9
C-H: CS(=O)(=O)[C]1CCCC(C=[N+]=[N-])C1 + [H] (hydrogen atom), 407.0
C-H: CS(=O)(=O)C1[CH]C(C=[N+]=[N-])CCC1 + [H] (hydrogen atom), 413.5
C-H: CS(=O)(=O)C1C[CH]CC(C=[N+]=[N-])C1 + [H] (hydrogen atom), 415.2
C-H: CS(=O)(=O)C1[CH]CCC(C=[N+]=[N-])C1 + [H] (hydrogen atom), 418.7
C-H: CS(=O)(=O)C1CC[CH]C(C=[N+]=[N-])C1 + [H] (hydrogen atom), 418.8
C-H: [CH2]S(=O)(=O)C1CCCC(C=[N+]=[N-])C1 + [H] (hydrogen atom), 439.0

NC(F)C(=O)OCF:

C-H: N[C](F)C(=O)OCF + [H] (hydrogen atom), 362.6
C-N: [NH2] (amino radical) + O=C([CH]F)OCF, 367.8
C-C: N[CH]F + O=[C]OCF, 372.4
C-O: NC(F)[C]=O + [O]CF, 393.6
C-O: NC(F)C([O])=O + [CH2]F, 399.7
C-F: N[CH]C(=O)OCF + [F] (fluorine atom), 400.6
C-H: NC(F)C(=O)O[CH]F + [H] (hydrogen atom), 425.4
N-H: [NH]C(F)C(=O)OCF + [H] (hydrogen atom), 444.7
C-F: [CH2]OC(=O)C(N)F + [F] (fluorine atom), 478.8

CC(CCC1CC1)C(F)(F)F:

C-C: [CH2]C(C)C(F)(F)F + [CH2]C1CC1, 363.9
C-C: C[CH]C(F)(F)F + [CH2]CC1CC1, 376.1
C-C: [CH3] (methyl radical) + FC(F)(F)[CH]CCC1CC1, 380.2
C-H: CC(C[CH]C1CC1)C(F)(F)F + [H] (hydrogen atom), 403.9
C-C: [CH2]CC(C)C(F)(F)F + [CH]1CC1, 410.4
C-H: C[C](CCC1CC1)C(F)(F)F + [H] (hydrogen atom), 412.6
C-H: CC([CH]CC1CC1)C(F)(F)F + [H] (hydrogen atom), 415.1
C-C: C[CH]CCC1CC1 + F[C](F)F, 418.0
C-H: [CH2]C(CCC1CC1)C(F)(F)F + [H] (hydrogen atom), 428.6
C-H: CC(CC[C]1CC1)C(F)(F)F + [H] (hydrogen atom), 442.0
C-H: CC(CCC1[CH]C1)C(F)(F)F + [H] (hydrogen atom), 454.0
C-F: CC(CCC1CC1)[C](F)F + [F] (fluorine atom), 533.6